# Computed bond dissociation enthalpies of NC(CC1CC1)CC(F)(F)F (isolated molecules, 298.15 K, ±2 kJ/mol)

{"bond": "C-C", "radicals_formed": "N[CH]CC(F)(F)F + [CH2]C1CC1", "bond_dissociation_enthalpy_kj_per_mol": 333}
{"bond": "C-C", "radicals_formed": "N[CH]CC1CC1 + [CH2]C(F)(F)F", "bond_dissociation_enthalpy_kj_per_mol": 360}
{"bond": "C-N", "radicals_formed": "[NH2] + FC(F)(F)C[CH]CC1CC1", "bond_dissociation_enthalpy_kj_per_mol": 362}
{"bond": "C-H", "radicals_formed": "N[C](CC1CC1)CC(F)(F)F + [H]", "bond_dissociation_enthalpy_kj_per_mol": 379}
{"bond": "C-H", "radicals_formed": "NC([CH]C1CC1)CC(F)(F)F + [H]", "bond_dissociation_enthalpy_kj_per_mol": 412}
{"bond": "C-C", "radicals_formed": "[CH2]C(N)CC(F)(F)F + [CH]1CC1", "bond_dissociation_enthalpy_kj_per_mol": 417}
{"bond": "N-H", "radicals_formed": "[NH]C(CC1CC1)CC(F)(F)F + [H]", "bond_dissociation_enthalpy_kj_per_mol": 427}
{"bond": "C-C", "radicals_formed": "[CH2]C(N)CC1CC1 + F[C](F)F", "bond_dissociation_enthalpy_kj_per_mol": 427}
{"bond": "C-H", "radicals_formed": "NC([CH]C(F)(F)F)CC1CC1 + [H]", "bond_dissociation_enthalpy_kj_per_mol": 428}
{"bond": "C-H", "radicals_formed": "NC(C[C]1CC1)CC(F)(F)F + [H]", "bond_dissociation_enthalpy_kj_per_mol": 444}
{"bond": "C-H", "radicals_formed": "NC(CC1[CH]C1)CC(F)(F)F + [H]", "bond_dissociation_enthalpy_kj_per_mol": 455}
{"bond": "C-F", "radicals_formed": "NC(C[C](F)F)CC1CC1 + [F]", "bond_dissociation_enthalpy_kj_per_mol": 532}